Proton affinities (computed, gas phase, 298.15 K, machine-learned potential, ±0.02 eV):

Nc1ncncn1

| ion formed | atom | proton affinity (eV) |
| --- | --- | --- |
| Nc1nc[nH+]cn1 | N | 9.448 |
| Nc1ncnc[nH+]1 | N | 9.067 |
| [NH3+]c1ncncn1 | N | 8.309 |

NCC(CN)C1CC1

| ion formed | atom | proton affinity (eV) |
| --- | --- | --- |
| NCC(C[NH3+])C1CC1 | N | 10.231 |